Deprotonation enthalpies (computed, isolated molecules, 298.15 K, machine-learned potential, ±0.02 eV):

COCNC(=O)O:

| ion formed | atom | deprotonation enthalpy (eV) |
| --- | --- | --- |
| COCNC(=O)[O-] | O | 14.831 |
| COC[N-]C(=O)O | N | 15.349 |

CN(C)C1CC(=O)N(C(N)=O)C1:

| ion formed | atom | deprotonation enthalpy (eV) |
| --- | --- | --- |
| CN(C)C1[CH-]C(=O)N(C(N)=O)C1 | C | 15.384 |
| CN(C)C1CC(=O)N(C([NH-])=O)C1 | N | 15.591 |

O=C(NCO)c1cccc(Br)c1:

| ion formed | atom | deprotonation enthalpy (eV) |
| --- | --- | --- |
| O=C([N-]CO)c1cccc(Br)c1 | N | 14.826 |
| O=C(NC[O-])c1cccc(Br)c1 | O | 15.425 |